Conformers, computed (gas phase, atoms numbered as in the SMILES, hydrogens last, from a machine-learned potential, ±0.1 kcal/mol):

CC(=O)[C@@H]1C[C@@H](F)OC1=O

conformer: shape | energy above the lowest (kcal/mol)
1: C1-C2-C4-C5 -169° | 0.00
2: C1-C2-C4-C5 -168° | 1.54

CC(=O)[C@@H]1C[C@H](F)OC1=O

1: C1-C2-C4-C5 -178° | 0.00
2: C1-C2-C4-C5 163° | 0.05
3: C1-C2-C4-C5 82° | 3.26

CO/C=C/C=C/C=C/C(F)F

1: C1-O2-C3-C4 0°; C3-C4-C5-C6 180°; C5-C6-C7-C8 179°; C7-C8-C9-F10 -122° | 0.00
2: C1-O2-C3-C4 173°; C3-C4-C5-C6 179°; C5-C6-C7-C8 179°; C7-C8-C9-F10 -122° | 1.92
3: C1-O2-C3-C4 0°; C3-C4-C5-C6 -179°; C5-C6-C7-C8 29°; C7-C8-C9-F10 126° | 3.89
4: C1-O2-C3-C4 2°; C3-C4-C5-C6 31°; C5-C6-C7-C8 -180°; C7-C8-C9-F10 -5° | 4.01
5: C1-O2-C3-C4 -163°; C3-C4-C5-C6 31°; C5-C6-C7-C8 180°; C7-C8-C9-F10 126° | 5.82

CO/C=C/C=C/C=C\C(F)F

1: C1-O2-C3-C4 0°; C3-C4-C5-C6 180°; C5-C6-C7-C8 180°; C7-C8-C9-F10 -122° | 0.00
2: C1-O2-C3-C4 -175°; C3-C4-C5-C6 180°; C5-C6-C7-C8 -179°; C7-C8-C9-F10 122° | 1.88
3: C1-O2-C3-C4 0°; C3-C4-C5-C6 -178°; C5-C6-C7-C8 38°; C7-C8-C9-F10 145° | 1.91

CO/C=C/C=C\C=C/C(F)F

1: C1-O2-C3-C4 0°; C3-C4-C5-C6 -179°; C5-C6-C7-C8 -177°; C7-C8-C9-F10 124° | 0.00
2: C1-O2-C3-C4 -1°; C3-C4-C5-C6 -178°; C5-C6-C7-C8 54°; C7-C8-C9-F10 125° | 0.77
3: C1-O2-C3-C4 176°; C3-C4-C5-C6 -180°; C5-C6-C7-C8 179°; C7-C8-C9-F10 -122° | 1.87
4: C1-O2-C3-C4 175°; C3-C4-C5-C6 -179°; C5-C6-C7-C8 55°; C7-C8-C9-F10 125° | 3.89

CO/C=C/C=C\C=C\C(F)F

1: C1-O2-C3-C4 0°; C3-C4-C5-C6 180°; C5-C6-C7-C8 180°; C7-C8-C9-F10 121° | 0.00
2: C1-O2-C3-C4 173°; C3-C4-C5-C6 179°; C5-C6-C7-C8 -179°; C7-C8-C9-F10 122° | 1.86
3: C1-O2-C3-C4 -171°; C3-C4-C5-C6 -178°; C5-C6-C7-C8 179°; C7-C8-C9-F10 125° | 2.60
4: C1-O2-C3-C4 2°; C3-C4-C5-C6 43°; C5-C6-C7-C8 -173°; C7-C8-C9-F10 122° | 3.19
5: C1-O2-C3-C4 -1°; C3-C4-C5-C6 -177°; C5-C6-C7-C8 40°; C7-C8-C9-F10 127° | 3.36